Computed conformers (gas phase, atoms numbered as in the SMILES, hydrogens last, ±0.1 kcal/mol)

NC(=O)c1cnc(C(=O)O)nc1

conformer	shape	energy above the lowest (kcal/mol)
1	H13-N1-C2-O3 163°; N1-C2-C4-C5 165°; N6-C7-C8-O9 -179°; C7-C8-O10-H16 0°; hydrogen bond O10-H···N6 1.98 Å	0.00
2	H13-N1-C2-O3 -163°; N1-C2-C4-C5 17°; N6-C7-C8-O9 0°; C7-C8-O10-H16 -180°	2.48

17
NC(=O)c1cnc(C(=O)O)nc1 conformer 1, 0.00 kcal/mol
N 2.322 -1.957 1.201
C 1.160 -2.068 0.505
O 0.709 -3.134 0.136
C 0.428 -0.793 0.231
C -0.578 -0.803 -0.730
N -1.274 0.292 -1.023
C -0.962 1.399 -0.342
C -1.762 2.636 -0.711
O -1.589 3.705 -0.206
O -2.675 2.408 -1.660
N -0.043 1.520 0.607
C 0.645 0.414 0.887
H 2.802 -1.081 1.278
H 2.863 -2.798 1.303
H -0.814 -1.716 -1.259
H -2.608 1.469 -1.899
H 1.377 0.506 1.680

17
NC(=O)c1cnc(C(=O)O)nc1 conformer 2, 2.48 kcal/mol
N -0.053 -1.772 -2.833
C 0.782 -0.876 -2.240
O 1.830 -0.522 -2.740
C 0.355 -0.363 -0.902
C -0.600 -0.958 -0.087
N -0.932 -0.464 1.104
C -0.288 0.640 1.472
C -0.682 1.190 2.823
O -1.510 0.687 3.530
O -0.001 2.301 3.137
N 0.652 1.293 0.788
C 0.970 0.780 -0.398
H -1.008 -1.862 -2.543
H 0.179 -2.046 -3.771
H -1.106 -1.872 -0.375
H -0.324 2.565 4.008
H 1.736 1.280 -0.975

CS(=O)(=O)c1cccc(NCN)c1

conformer	shape	energy above the lowest (kcal/mol)
1	C1-S2-C5-C6 -89°; C8-C9-N10-C11 -161°; C9-N10-C11-N12 63°; N10-C11-N12-H23 -61°	0.00
2	C1-S2-C5-C6 -87°; C8-C9-N10-C11 -24°; C9-N10-C11-N12 -62°; N10-C11-N12-H23 59°	0.17
3	C1-S2-C5-C6 -86°; C8-C9-N10-C11 169°; C9-N10-C11-N12 -177°; N10-C11-N12-H23 -75°	1.18

O=S(=O)([C@H]1CC[C@H]2NCOC[C@H]21)[C@@H]1NCCCO1

conformer	shape	energy above the lowest (kcal/mol)
1	O1-S2-C4-C5 -178°; O1-S2-C13-N14 71°; C6 on C7 axial; C4 on C12 equatorial; S2 on C13 axial	0.00
2	O1-S2-C4-C5 70°; O1-S2-C13-N14 82°; C6 on C7 axial; C4 on C12 equatorial; S2 on C13 axial	2.91
3	O1-S2-C4-C5 -58°; O1-S2-C13-N14 -177°; hydrogen bond N8-H···O1 2.08 Å	3.86
4	O1-S2-C4-C5 46°; O1-S2-C13-N14 51°; hydrogen bond N8-H···O18 2.15 Å; hydrogen bond N14-H···O1 2.27 Å	4.18
5	O1-S2-C4-C5 -60°; O1-S2-C13-N14 -172°; C6 on C7 axial; C4 on C12 equatorial; S2 on C13 axial	4.68